## Heats of reaction, calculated (gas phase, 298.15 K, ±0.03 eV)

reaction: type | reaction enthalpy (eV)
- CC(=O)c1ccc(C(N)=O)cc1 + O -> CC(=O)c1ccc(C(=O)O)cc1 + N: hydrolysis of the C(=O)-N bond | 0.007
- CC(=O)c1ccc(C(N)=O)cc1 + O[N+](=O)[O-] -> CC(=O)c1ccc(C(N)=O)c([N+](=O)[O-])c1 + O: nitration of the aromatic ring with nitric acid | -1.043
- CC(=O)c1ccc(C(N)=O)cc1 + C#N -> CC(O)(C#N)c1ccc(C(N)=O)cc1: addition of hydrogen cyanide to the carbonyl group | -0.346
- CC(=O)c1ccc(C(N)=O)cc1 + O -> CC(O)(O)c1ccc(C(N)=O)cc1: hydration of the carbonyl group | -0.149
- O=C(OCO)OC[N+](=O)[O-] + O -> O=C(O)OCO + O=[N+]([O-])CO: hydrolysis of the C(=O)-O bond | -0.041
- O=C(OCO)OC[N+](=O)[O-] + ClCl -> O=C(OCO)OC(Cl)[N+](=O)[O-] + Cl: chlorination of a saturated carbon | -0.964
- O=C(OCO)OC[N+](=O)[O-] + ClCl -> O=C(OC[N+](=O)[O-])OC(O)Cl + Cl: chlorination of a saturated carbon | -1.249
- O=C(OCO)OC[N+](=O)[O-] + O -> O=C(O)OC[N+](=O)[O-] + OCO: hydrolysis of the C(=O)-O bond | 0.158